Calculated forces (±0.00018 hartree/bohr), one bond to hydrogen stretched or pressed. Atoms in the order of the SMILES, hydrogens last

molecule,bond,relaxed length (bohr),length (bohr),"force on H, away from its neighbour (hartree/bohr)",energy above the relaxed shape (hartree)
O/N=C(/CC1CC1)c1ccc(F)cc1,C14–H26,2.038,1.875,0.0771,0.0058